Computed tautomers (isolated molecules, 298.15 K, ±0.4 kcal/mol)

{"tautomer_a": "C#CCOC(=O)C(N)O", "tautomer_b": "C#CCOC(O)C(N)=O", "delta_h_a_to_b_kcal_per_mol": -3.2, "delta_g_a_to_b_kcal_per_mol": -2.9}
{"tautomer_a": "C#CCOC(=O)C(N)O", "tautomer_b": "C#CCOC(O)=C(N)O", "delta_h_a_to_b_kcal_per_mol": 24.6, "delta_g_a_to_b_kcal_per_mol": 24.7}
{"tautomer_a": "C#CCOC(=O)C(N)O", "tautomer_b": "C#CCOC(O)C(=N)O", "delta_h_a_to_b_kcal_per_mol": 9.0, "delta_g_a_to_b_kcal_per_mol": 9.7}
{"tautomer_a": "C#CCOC(=O)C(N)S", "tautomer_b": "C#CCOC(O)C(=N)S", "delta_h_a_to_b_kcal_per_mol": 14.5, "delta_g_a_to_b_kcal_per_mol": 14.7}
{"tautomer_a": "C#CCOC(=O)C(N)S", "tautomer_b": "C#CCOC(O)=C(N)S", "delta_h_a_to_b_kcal_per_mol": 24.8, "delta_g_a_to_b_kcal_per_mol": 24.3}
{"tautomer_a": "C#CCOC(=O)C(N)S", "tautomer_b": "C#CCOC(O)C(N)=S", "delta_h_a_to_b_kcal_per_mol": 6.5, "delta_g_a_to_b_kcal_per_mol": 7.3}
{"tautomer_a": "C=CC(N)C(=O)OC", "tautomer_b": "C=CC(N)=C(O)OC", "delta_h_a_to_b_kcal_per_mol": 16.3, "delta_g_a_to_b_kcal_per_mol": 16.7}
{"tautomer_a": "C=CC(N)C(=O)OC", "tautomer_b": "C=CC(=N)C(O)OC", "delta_h_a_to_b_kcal_per_mol": 16.9, "delta_g_a_to_b_kcal_per_mol": 17.5}